Geometry, calculated (isolated molecules, Å, at the energy minimum)

C#C[C@H]1CC[C@@H](C(F)(F)F)[C@H](C(N)=O)C1, C10H12F3NO:

27
C#C[C@H]1CC[C@@H](C(F)(F)F)[C@H](C(N)=O)C1 C10H12F3NO
H 2.502 1.143 0.468
C -0.393 -0.583 -0.378
H 1.433 -0.092 -1.383
C -1.327 1.597 1.543
O -0.433 -1.473 -2.599
C 1.905 -1.478 0.120
C -1.185 0.677 -0.748
H -1.416 2.732 -0.197
F 1.714 -2.559 -0.646
H 0.868 2.983 0.791
C -0.875 1.859 0.173
N -1.456 -2.692 -0.992
H -0.929 0.951 -1.772
F 1.572 -1.833 1.373
H -1.503 -2.902 -0.013
C 1.112 -0.281 -0.355
H -1.617 -3.437 -1.646
C -0.730 -1.630 -1.431
H 0.888 2.451 -0.887
C -1.680 1.356 2.671
C 0.629 2.150 0.131
H -0.705 -0.918 0.614
H 1.217 0.675 1.571
C 1.437 0.925 0.531
H -2.251 0.449 -0.724
F 3.220 -1.229 0.122
H -1.998 1.158 3.664

Rotational constants (GHz): 0.758, 0.525, 0.410

C#C[C@H]1CC[C@@H](C(F)(F)F)[C@@H](C(N)=O)C1, C10H12F3NO:

27
C#C[C@H]1CC[C@@H](C(F)(F)F)[C@@H](C(N)=O)C1 C10H12F3NO
F -0.556 2.986 -0.296
C -1.680 -3.665 0.823
H -0.509 1.230 2.594
H -1.406 -0.990 -1.452
H -2.348 -4.423 1.150
C -0.646 1.880 -1.041
C 1.141 1.698 1.444
N 0.320 1.786 2.521
O 2.049 2.481 1.246
C 0.598 1.020 -0.932
H 1.907 0.081 0.409
C -0.914 -2.812 0.450
H -0.267 -2.150 -2.104
C 0.555 -0.174 -1.891
H 1.005 -2.156 -0.014
H 1.406 1.691 -1.228
F -0.839 2.277 -2.306
C -0.014 -1.753 -0.004
F -1.773 1.254 -0.659
C 0.911 0.528 0.493
H 0.403 2.607 3.093
C -0.037 -0.569 0.972
H -1.063 -0.208 1.053
H 0.274 -0.916 1.958
C -0.362 -1.303 -1.426
H 0.269 0.157 -2.888
H 1.575 -0.556 -1.966

Rotational constants (GHz): 0.812, 0.493, 0.384

C=CCC(=O)CCC(=O)S(C)(=O)=O, C8H12O4S:

25
C=CCC(=O)CCC(=O)S(C)(=O)=O C8H12O4S
H 0.407 -1.964 -0.590
C 2.185 -1.534 -3.357
H -1.140 -1.977 1.384
C 0.135 0.089 -1.067
H 2.101 -2.108 -4.268
C -1.439 2.137 3.152
H 2.276 0.039 -1.254
H 0.940 -0.860 0.655
C -1.210 -1.205 0.615
S -0.455 0.936 2.321
O -2.850 0.403 1.371
C 1.362 -0.517 -3.104
C 1.408 0.313 -1.854
H -1.984 -1.488 -0.094
H -1.903 2.784 2.414
H 1.457 1.373 -2.098
O 0.477 1.613 1.464
C 0.141 -1.044 -0.066
C -1.713 0.032 1.310
H 2.969 -1.809 -2.664
H 0.585 -0.261 -3.815
H -2.182 1.634 3.761
O 0.029 -0.031 3.268
O -0.861 0.752 -1.255
H -0.736 2.692 3.770

Rotational constants (GHz): 1.493, 0.388, 0.371

FC(F)CNc1ncsn1, C4H5F2N3S:

15
FC(F)CNc1ncsn1 C4H5F2N3S
F -1.248 -1.832 1.623
H -0.447 0.842 1.532
C -0.166 -1.929 0.801
C 0.036 0.940 -0.407
N -0.697 2.086 -0.593
N 0.561 0.322 -1.446
N 0.225 0.496 0.869
C 0.796 -0.805 1.106
S 0.169 1.203 -2.786
H 1.680 -0.927 0.484
H -0.522 -1.937 -0.227
H -1.206 3.197 -2.302
H 1.086 -0.884 2.152
F 0.437 -3.115 1.065
C -0.702 2.346 -1.871

Rotational constants (GHz): 2.720, 0.587, 0.536

CN(C)[C@H]1C[C@H](F)[C@H]2CCCCCC[C@H]21, C13H24FN:

39
CN(C)[C@H]1C[C@H](F)[C@H]2CCCCCC[C@H]21 C13H24FN
H 2.250 0.528 3.470
H -3.427 0.487 -2.180
N -1.560 -0.431 -2.081
H 0.557 -2.504 -2.267
H -1.092 2.393 0.690
H 1.792 2.441 1.680
H -0.220 1.425 -1.401
H 1.002 -0.802 -2.426
C 0.357 1.280 2.817
H 2.426 0.429 1.032
H 0.978 -0.671 3.481
H 2.567 -1.269 -0.754
C 0.711 2.414 1.843
C -1.915 -1.353 -3.146
C 0.907 -1.037 0.656
C 1.587 -1.702 -0.549
C 1.923 -0.375 1.575
C 1.394 0.157 2.901
H -0.621 0.873 2.557
H -1.191 -1.932 -0.657
C -0.199 -0.161 0.033
H -2.407 -2.262 -2.763
H -1.012 -0.020 0.745
C 0.636 -1.560 -1.732
H -2.527 0.818 -0.701
H -1.029 -1.650 -3.702
F 1.824 -3.050 -0.265
H -2.598 -0.860 -3.835
C -0.014 2.376 0.496
H 1.351 1.189 -0.681
C -2.768 0.049 -1.432
H 0.212 3.304 -0.033
H 2.696 -1.117 1.791
C -0.675 -1.070 -1.119
C 0.281 1.214 -0.454
H 0.459 3.368 2.310
H -3.315 -0.758 -0.919
H 0.419 -1.852 1.200
H 0.243 1.692 3.821

Rotational constants (GHz): 0.773, 0.479, 0.334